Conformers of NC(=O)CNS(=O)(=O)CBr, calculated (gas phase, atoms numbered as in the SMILES, hydrogens last, from a machine-learned potential, ±0.004 eV)

conformer,shape,ΔE (eV)
1,H11-N1-C2-O3 -7°; N1-C2-C4-N5 -175°; C2-C4-N5-S6 99°; C4-N5-S6-O7 -179°; N5-S6-C9-Br10 77°,0.000
2,H11-N1-C2-O3 -173°; N1-C2-C4-N5 -179°; C2-C4-N5-S6 134°; C4-N5-S6-O7 -146°; N5-S6-C9-Br10 -59°; hydrogen bond N5-H···O3 2.09 Å,0.008
3,H11-N1-C2-O3 -6°; N1-C2-C4-N5 18°; C2-C4-N5-S6 -142°; C4-N5-S6-O7 -179°; N5-S6-C9-Br10 -55°,0.017
4,H11-N1-C2-O3 173°; N1-C2-C4-N5 73°; C2-C4-N5-S6 -92°; C4-N5-S6-O7 146°; N5-S6-C9-Br10 59°; hydrogen bond N1-H···O8 2.11 Å,0.020
5,H11-N1-C2-O3 -174°; N1-C2-C4-N5 48°; C2-C4-N5-S6 -104°; C4-N5-S6-O7 173°; N5-S6-C9-Br10 -58°; hydrogen bond N1-H···O8 2.15 Å,0.032